Calculated conformers (gas phase, atoms numbered as in the SMILES, hydrogens last, machine-learned potential, ±0.004 eV)

C1C[C@@H]2CC[C@@H]3NCS[C@@H]3[C@H]2CN1:

conformer  shape                    relative energy (eV)
1          differs in other angles  0.000
2          differs in other angles  0.024
3          differs in other angles  0.230
4          differs in other angles  0.289
5          differs in other angles  0.312

C1C[C@@H]2CC[C@@H]3NCS[C@H]3[C@H]2CN1:

conformer  shape                    relative energy (eV)
1          differs in other angles  0.000
2          differs in other angles  0.160
3          differs in other angles  0.302

C1C[C@@H]2CC[C@@H]3NCSC[C@@H]3[C@H]2C1:

conformer  shape                                                                                                                     relative energy (eV)
1          C2 on C3 equatorial; N7 on C6 axial; C10 on C11 equatorial; C13 on C12 equatorial; C5 on C6 equatorial; C12 on C11 axial  0.000
2          differs in other angles                                                                                                   0.264

C1C[C@@H]2CC[C@@H]3NCSC[C@H]3[C@H]2C1:

conformer  shape                    relative energy (eV)
1          differs in other angles  0.000
2          differs in other angles  0.104
3          differs in other angles  0.169

C1C[C@@H]2CC[C@@H]3OCS[C@@H]3C[C@@H]2C1:

conformer  shape                    relative energy (eV)
1          differs in other angles  0.000
2          differs in other angles  0.039
3          differs in other angles  0.182
4          differs in other angles  0.190

C1C[C@@H]2CC[C@@H]3OCS[C@H]3C[C@H]2C1:

conformer  shape                    relative energy (eV)
1          differs in other angles  0.000
2          differs in other angles  0.021